Calculated positions (Å) and forces (kJ/mol/Å, ±0.9), distorted molecules. Atoms in the order of the SMILES, hydrogens last

COc1ccc(C[C@](N)(C#N)[N+](=O)[O-])cc1

Energy above the relaxed shape: 67.7 kJ/mol

27
positions, forces
C 2.393 2.407 -2.897 -15.5 358.1 -5.5
O 2.683 1.304 -2.192 85.1 -246.4 92.0
C 1.677 0.637 -1.583 36.0 7.1 51.3
C 0.380 1.133 -1.535 -90.8 -102.1 28.0
C -0.617 0.384 -0.879 116.4 26.3 7.2
C -0.240 -0.790 -0.200 -476.8 133.7 -6.3
C -1.366 -1.544 0.571 89.6 -66.2 -199.9
C -1.490 -1.059 1.961 -24.4 -89.8 280.9
N -0.249 -1.184 2.704 -147.8 -1.7 14.5
C -2.585 -1.815 2.711 159.0 83.9 -109.5
N -3.388 -2.428 3.257 -61.7 -42.1 44.2
N -2.039 0.389 1.942 87.4 115.0 -29.7
O -3.120 0.571 1.383 91.2 6.5 67.7
O -1.263 1.243 2.406 -148.8 -72.7 -60.2
C 1.013 -1.219 -0.288 240.7 -331.2 150.1
C 2.021 -0.555 -0.913 -134.5 193.2 -117.4
H 1.649 2.279 -3.673 -8.7 -24.9 -32.4
H 2.010 3.218 -2.205 20.7 -58.7 -67.4
H 3.337 2.806 -3.308 -51.6 -37.6 -1.0
H 0.084 2.022 -2.040 3.8 45.4 -24.5
H -1.633 0.758 -0.876 3.1 -12.3 8.4
H -1.093 -2.625 0.567 -38.5 72.9 28.6
H -2.357 -1.426 0.096 62.6 -5.4 -1.9
H -0.355 -0.804 3.648 7.9 -17.2 -50.7
H 0.458 -0.665 2.225 45.0 31.3 -21.2
H 1.250 -2.202 0.201 -11.2 98.6 -41.4
H 2.993 -0.902 -0.965 161.6 -63.8 -4.1

CC(=O)Cc1cccc(CO)c1

Energy above the relaxed shape: 904.4 kJ/mol

24
positions, forces
C 1.297 -1.869 2.343 -1555.1 -2698.2 953.4
C -0.011 -2.118 1.445 959.9 -26.2 -294.8
O -1.005 -2.447 1.826 -849.5 -188.8 368.6
C 0.334 -2.216 -0.065 -696.5 173.7 223.1
C 0.240 -0.827 -0.435 409.7 126.8 -168.3
C 1.436 -0.301 -0.882 50.3 355.0 -331.0
C 1.353 1.160 -1.461 1016.4 -658.2 76.6
C 0.371 1.939 -1.293 -183.0 295.3 45.9
C -0.760 1.502 -0.763 -113.7 -590.1 154.2
C -2.014 2.142 -0.833 -386.1 391.1 12.9
O -2.132 3.583 -0.355 328.2 -174.3 278.6
C -0.734 0.093 -0.393 -765.5 63.5 82.7
H 1.600 -1.242 2.074 1432.5 2749.0 -1155.3
H 0.912 -1.774 3.304 -26.6 20.1 166.3
H 1.869 -2.777 2.264 33.2 -6.8 -13.2
H 1.185 -2.605 -0.256 573.2 -220.6 -102.7
H -0.421 -2.769 -0.607 -43.3 -38.3 29.2
H 2.326 -0.951 -1.147 -102.8 107.0 58.9
H 2.489 1.545 -1.739 -313.8 -73.8 34.3
H 0.467 2.941 -1.366 35.4 310.6 -110.3
H -2.822 1.774 -0.237 -6.6 -146.5 11.6
H -2.433 2.369 -1.805 33.2 -91.1 -69.9
H -1.584 3.417 0.519 -170.1 139.0 -211.1
H -1.927 -0.446 -0.152 340.7 182.0 -39.8

[N-]=[N+]=NC(=O)c1ccco1

Energy above the relaxed shape: 401.6 kJ/mol

13
positions, forces
N 1.990 3.691 -1.203 -15.8 18.0 55.8
N 1.601 2.800 -0.644 67.5 19.8 -121.1
N 1.276 1.696 -0.142 95.7 154.6 89.5
C 0.260 1.143 -0.820 -416.5 -384.6 -326.3
O -0.338 1.400 -1.924 257.5 52.2 364.2
C -0.166 -0.188 -0.163 317.4 565.3 127.9
C 0.153 -0.759 1.031 300.9 308.2 222.0
C -0.766 -1.912 1.185 817.1 96.0 944.4
C -1.150 -1.855 0.052 -1360.9 -550.1 -1141.4
O -1.162 -0.743 -0.750 -35.7 -341.4 -21.4
H 0.997 -0.204 1.704 -222.9 -182.3 -144.9
H -0.484 -2.712 1.887 -114.6 44.5 -52.4
H -2.166 -2.625 -0.230 310.2 199.9 3.7